Computed conformers (isolated molecules, atoms numbered as in the SMILES, hydrogens last, from a machine-learned potential, ±0.1 kcal/mol):

CC(=O)N[C@@H]1COCN[C@@H]1S[C@@H](N)c1onnc1S:

| conformer | shape | relative energy (kcal/mol) |
| --- | --- | --- |
| 1 | C1-C2-N4-C5 -178°; C2-N4-C5-C6 -82°; N9-C10-S11-C12 65°; C10-S11-C12-N13 66°; S11-C12-N13-H32 72°; N4 on C5 equatorial; S11 on C10 axial | 0.00 |
| 2 | C1-C2-N4-C5 -171°; C2-N4-C5-C6 -140°; N9-C10-S11-C12 155°; C10-S11-C12-N13 55°; S11-C12-N13-H32 171°; N4 on C5 axial; S11 on C10 equatorial; hydrogen bond N13-H···O3 2.06 Å | 0.13 |
| 3 | C1-C2-N4-C5 176°; C2-N4-C5-C6 -84°; N9-C10-S11-C12 72°; C10-S11-C12-N13 -71°; S11-C12-N13-H32 -58°; N4 on C5 axial; S11 on C10 equatorial; hydrogen bond N9-H···N13 2.26 Å | 1.12 |
| 4 | C1-C2-N4-C5 176°; C2-N4-C5-C6 -82°; N9-C10-S11-C12 82°; C10-S11-C12-N13 -67°; S11-C12-N13-H32 -51°; N4 on C5 axial; S11 on C10 equatorial | 1.16 |
| 5 | C1-C2-N4-C5 177°; C2-N4-C5-C6 -133°; N9-C10-S11-C12 144°; C10-S11-C12-N13 -53°; S11-C12-N13-H32 -172°; N4 on C5 axial; S11 on C10 equatorial | 1.57 |

CC(=O)N[C@@H]1COCN[C@H]1S[C@@H](N)c1onnc1S:

| conformer | shape | relative energy (kcal/mol) |
| --- | --- | --- |
| 1 | C1-C2-N4-C5 -173°; C2-N4-C5-C6 -78°; N9-C10-S11-C12 -59°; C10-S11-C12-N13 -167°; S11-C12-N13-H32 -168°; N4 on C5 equatorial; S11 on C10 equatorial | 0.00 |
| 2 | C1-C2-N4-C5 -171°; C2-N4-C5-C6 -78°; N9-C10-S11-C12 -63°; C10-S11-C12-N13 166°; S11-C12-N13-H32 60°; N4 on C5 equatorial; S11 on C10 equatorial | 0.41 |
| 3 | C1-C2-N4-C5 175°; C2-N4-C5-C6 -91°; N9-C10-S11-C12 -81°; C10-S11-C12-N13 66°; S11-C12-N13-H32 68°; N4 on C5 axial; S11 on C10 axial | 0.86 |
| 4 | C1-C2-N4-C5 167°; C2-N4-C5-C6 68°; N9-C10-S11-C12 66°; C10-S11-C12-N13 88°; S11-C12-N13-H32 69°; N4 on C5 equatorial; S11 on C10 equatorial | 2.56 |
| 5 | C1-C2-N4-C5 169°; C2-N4-C5-C6 68°; N9-C10-S11-C12 81°; C10-S11-C12-N13 88°; S11-C12-N13-H32 -179°; N4 on C5 equatorial; S11 on C10 equatorial | 2.77 |

CC(=O)N[C@@H]1COCN[C@H]1S[C@H](N)c1onnc1S:

| conformer | shape | relative energy (kcal/mol) |
| --- | --- | --- |
| 1 | C1-C2-N4-C5 171°; C2-N4-C5-C6 70°; N9-C10-S11-C12 -82°; C10-S11-C12-N13 62°; S11-C12-N13-H32 -40°; N4 on C5 equatorial; S11 on C10 equatorial; hydrogen bond N13-H···N9 2.28 Å | 0.00 |
| 2 | C1-C2-N4-C5 -175°; C2-N4-C5-C6 -166°; N9-C10-S11-C12 -175°; C10-S11-C12-N13 45°; S11-C12-N13-H32 -64°; N4 on C5 axial; S11 on C10 axial; hydrogen bond N13-H···O3 2.02 Å | 0.28 |
| 3 | C1-C2-N4-C5 -174°; C2-N4-C5-C6 -131°; N9-C10-S11-C12 75°; C10-S11-C12-N13 -60°; S11-C12-N13-H32 174°; N4 on C5 equatorial; S11 on C10 equatorial; hydrogen bond N9-H···N13 2.25 Å | 1.31 |
| 4 | C1-C2-N4-C5 -176°; C2-N4-C5-C6 -165°; N9-C10-S11-C12 -172°; C10-S11-C12-N13 41°; S11-C12-N13-H32 55°; N4 on C5 axial; S11 on C10 axial; hydrogen bond N13-H···O3 2.08 Å | 1.34 |
| 5 | C1-C2-N4-C5 -174°; C2-N4-C5-C6 -164°; N9-C10-S11-C12 -169°; C10-S11-C12-N13 41°; S11-C12-N13-H32 -81°; N4 on C5 axial; S11 on C10 axial; hydrogen bond N13-H···O3 2.07 Å | 2.78 |

CC(=O)N[C@@H]1CS[C@@H](C#N)C1:

| conformer | shape | relative energy (kcal/mol) |
| --- | --- | --- |
| 1 | C1-C2-N4-C5 -177°; C2-N4-C5-C6 -168° | 0.00 |
| 2 | C1-C2-N4-C5 -178°; C2-N4-C5-C6 62° | 1.12 |
| 3 | C1-C2-N4-C5 174°; C2-N4-C5-C6 -83° | 1.34 |
| 4 | C1-C2-N4-C5 -179°; C2-N4-C5-C6 -74° | 1.61 |
| 5 | C1-C2-N4-C5 179°; C2-N4-C5-C6 -165° | 1.93 |

CC(=O)N[C@@H]1CS[C@H](C#N)C1:

| conformer | shape | relative energy (kcal/mol) |
| --- | --- | --- |
| 1 | C1-C2-N4-C5 -168°; C2-N4-C5-C6 -175° | 0.00 |
| 2 | C1-C2-N4-C5 176°; C2-N4-C5-C6 -74° | 0.65 |
| 3 | C1-C2-N4-C5 176°; C2-N4-C5-C6 -79° | 3.06 |
| 4 | C1-C2-N4-C5 -176°; C2-N4-C5-C6 -161° | 3.08 |
| 5 | C1-C2-N4-C5 -178°; C2-N4-C5-C6 61° | 4.22 |

CC(=O)N[C@@H]1CS[C@@H](O)C1:

| conformer | shape | relative energy (kcal/mol) |
| --- | --- | --- |
| 1 | C1-C2-N4-C5 178°; C2-N4-C5-C6 -73°; S7-C8-O9-H19 -34° | 0.00 |
| 2 | C1-C2-N4-C5 -174°; C2-N4-C5-C6 -164°; S7-C8-O9-H19 -58° | 0.25 |
| 3 | C1-C2-N4-C5 -175°; C2-N4-C5-C6 -156°; S7-C8-O9-H19 -44° | 0.76 |
| 4 | C1-C2-N4-C5 -10°; C2-N4-C5-C6 -90°; S7-C8-O9-H19 -44° | 2.10 |
| 5 | C1-C2-N4-C5 11°; C2-N4-C5-C6 -148°; S7-C8-O9-H19 -45° | 2.15 |